Computed positions (bohr), relaxed molecules. Atoms in the order of the SMILES, hydrogens last

31
C10H18O3
C 0.387 -0.014 -6.669
C -0.313 -1.341 -4.199
C 1.495 -3.557 -3.799
C -3.025 -2.311 -4.376
C -0.022 0.579 -2.043
O -1.666 2.637 -2.536
C -0.556 -0.482 0.580
C -0.096 1.414 2.664
O 0.297 3.638 2.244
C -0.166 0.403 5.332
C 0.087 2.433 7.291
C 2.531 3.047 8.402
O 0.722 1.563 9.767
H 2.329 0.678 -6.597
H 0.237 -1.332 -8.246
H -0.854 1.584 -7.021
H 0.962 -4.714 -2.181
H 1.477 -4.774 -5.461
H 3.431 -2.900 -3.521
H -3.217 -3.547 -6.014
H -3.556 -3.406 -2.711
H -4.347 -0.749 -4.582
H 1.944 1.246 -2.075
H -1.261 3.899 -1.289
H 0.588 -2.153 0.982
H -2.533 -1.070 0.717
H 1.353 -0.978 5.558
H -1.930 -0.641 5.593
H -1.341 3.899 7.255
H 4.191 2.023 7.785
H 2.855 4.919 9.155

Bonds of each atom but hydrogen, with their lengths:
C1: C2 2.890, H14 2.063, H15 2.061, H16 2.054
C2: C1 2.890, C3 2.888, C4 2.886, C5 2.902
C3: C2 2.888, H17 2.059, H18 2.060, H19 2.063
C4: C2 2.886, H20 2.061, H21 2.062, H22 2.057
C5: C2 2.902, O6 2.680, C7 2.879, H23 2.076
O6: C5 2.680, H24 1.820
C7: C5 2.879, C8 2.855, H25 2.065, H26 2.067
C8: C7 2.855, O9 2.297, C10 2.854
O9: C8 2.297
C10: C8 2.854, C11 2.832, H27 2.065, H28 2.066
C11: C10 2.832, C12 2.754, O13 2.700, H29 2.047
C12: C11 2.754, O13 2.709, H30 2.046, H31 2.044
O13: C11 2.700, C12 2.709

Double bond: C8=O9

SMILES: CC(C)(C)[C@@H](O)CC(=O)C[C@@H]1CO1


12
C5H2F2O3
O -3.171 3.853 -3.360
C -1.743 2.413 -2.403
C -1.789 1.285 0.169
C 0.197 -0.247 0.364
C 1.009 -1.881 2.512
F -0.301 -1.244 4.612
F 0.464 -4.319 1.960
C 1.636 -0.134 -2.049
O 3.553 -1.166 -2.600
O 0.366 1.480 -3.652
H -3.234 1.711 1.535
H 3.021 -1.744 2.911

Bonds of each atom but hydrogen, with their lengths:
O1: C2 2.242
C2: O1 2.242, C3 2.809, O10 2.623
C3: C2 2.809, C4 2.516, H11 2.034
C4: C3 2.516, C5 2.818, C8 2.812
C5: C4 2.818, F6 2.556, F7 2.558, H12 2.056
F6: C5 2.556
F7: C5 2.558
C8: C4 2.812, O9 2.246, O10 2.605
O9: C8 2.246
O10: C2 2.623, C8 2.605

Double bonds: O1=C2, C3=C4, C8=O9

SMILES: O=C1C=C(C(F)F)C(=O)O1